# Bond dissociation enthalpies of NCC(N)CC(F)(F)F, calculated (gas phase, 298.15 K, machine-learned potential, ±0.02 eV)

{"bond": "C-N", "radicals_formed": "[NH2] (amino radical) + [CH2]C(N)CC(F)(F)F", "bond_dissociation_enthalpy_ev": 3.796}
{"bond": "C-C", "radicals_formed": "[CH2]N + N[CH]CC(F)(F)F", "bond_dissociation_enthalpy_ev": 3.293}
{"bond": "C-N", "radicals_formed": "NC[CH]CC(F)(F)F + [NH2] (amino radical)", "bond_dissociation_enthalpy_ev": 3.798}
{"bond": "C-C", "radicals_formed": "N[CH]CN + [CH2]C(F)(F)F", "bond_dissociation_enthalpy_ev": 3.686}
{"bond": "C-C", "radicals_formed": "[CH2]C(N)CN + F[C](F)F", "bond_dissociation_enthalpy_ev": 4.394}
{"bond": "C-F", "radicals_formed": "NCC(N)C[C](F)F + [F] (fluorine atom)", "bond_dissociation_enthalpy_ev": 5.516}
{"bond": "N-H", "radicals_formed": "[NH]CC(N)CC(F)(F)F + [H] (hydrogen atom)", "bond_dissociation_enthalpy_ev": 4.344}
{"bond": "C-H", "radicals_formed": "N[CH]C(N)CC(F)(F)F + [H] (hydrogen atom)", "bond_dissociation_enthalpy_ev": 4.009}
{"bond": "C-H", "radicals_formed": "NC[C](N)CC(F)(F)F + [H] (hydrogen atom)", "bond_dissociation_enthalpy_ev": 3.947}
{"bond": "N-H", "radicals_formed": "[NH]C(CN)CC(F)(F)F + [H] (hydrogen atom)", "bond_dissociation_enthalpy_ev": 4.389}
{"bond": "C-H", "radicals_formed": "NCC(N)[CH]C(F)(F)F + [H] (hydrogen atom)", "bond_dissociation_enthalpy_ev": 4.470}